Deprotonation enthalpies (computed, gas phase, 298.15 K, ±0.5 kcal/mol)

C=CCCC(=O)S:

| ion formed | atom | deprotonation enthalpy (kcal/mol) |
| --- | --- | --- |
| C=CCCC(=O)[S-] | S | 334.2 |
| C=CC[CH-]C(=O)S | C | 356.1 |

CC(N)(C#N)S(C)(=O)=O:

| ion formed | atom | deprotonation enthalpy (kcal/mol) |
| --- | --- | --- |
| [CH2-]S(=O)(=O)C(C)(N)C#N | C | 351.0 |

C#Cc1cocc1CC:

| ion formed | atom | deprotonation enthalpy (kcal/mol) |
| --- | --- | --- |
| [C-]#Cc1cocc1CC | C | 371.1 |

CC(C)(C)C=C(CO)C1CC1:

| ion formed | atom | deprotonation enthalpy (kcal/mol) |
| --- | --- | --- |
| CC(C)(C)C=C(C[O-])C1CC1 | O | 369.6 |

CSCCP(=O)(O)O:

| ion formed | atom | deprotonation enthalpy (kcal/mol) |
| --- | --- | --- |
| CSCCP(=O)([O-])O | O | 329.6 |

COC(=O)C1CCN(OC)C(=O)C1:

| ion formed | atom | deprotonation enthalpy (kcal/mol) |
| --- | --- | --- |
| COC(=O)[C-]1CCN(OC)C(=O)C1 | C | 360.6 |
| COC(=O)C1[CH-]C(=O)N(OC)CC1 | C | 363.9 |

O=C(O)C(=O)CCF:

| ion formed | atom | deprotonation enthalpy (kcal/mol) |
| --- | --- | --- |
| O=C([O-])C(=O)CCF | O | 330.3 |
| O=C(O)C(=O)[CH-]CF | C | 332.1 |